## Deprotonation enthalpies, computed (isolated molecules, 298.15 K, ±1.9 kJ/mol)

### CC#CCC(C)=O

ion formed: atom; deprotonation enthalpy (kJ/mol)
CC#C[CH-]C(C)=O: C; 1480
[CH2-]C(=O)CC#CC: C; 1528

### CSC(C)(C)CN

CSC(C)(C)C[NH-]: N; 1633

### NCCOC(=O)CS

NCCOC(=O)C[S-]: S; 1424
NCCOC(=O)[CH-]S: C; 1492
[NH-]CCOC(=O)CS: N; 1618

### CC(=CB(O)O)[N+](=O)[O-]

CC(=CB([O-])O)[N+](=O)[O-]: O; 1437

### CSCOP(=O)(O)O

CSCOP(=O)([O-])O: O; 1357